Bonds broken and formed, calculated (gas phase, 298.15 K, bond dissociation enthalpies in kJ/mol, ±2 kJ/mol)

CC(=O)N1CCCO1 + Cl (hydrogen chloride) -> ClN1CCCO1 + CC=O (acetaldehyde); broken N-C in CC(=O)N1CCCO1 301, Cl-H in Cl (hydrogen chloride) 431; formed N-Cl in ClN1CCCO1 193, C-H in CC=O (acetaldehyde) 373; ΔH 732 - 566 = 166 kJ/mol